Calculated vibrations (isolated molecules, harmonic)

O=[N+]([O-])c1ccc(CC[C@H](Cl)CO)cc1, C10H12ClNO3

Harmonic vibrations (cm^-1): 26, 37, 38, 59, 110, 118, 140, 189, 242, 268, 305, 348, 357, 384, 386, 419, 434, 528, 533, 602, 629, 641, 683, 709, 765, 788, 832, 854, 870, 876, 939, 953, 987, 994, 998, 1035, 1043, 1115, 1117, 1131, 1134, 1176, 1198, 1214, 1232, 1251, 1288, 1328, 1335, 1346, 1372, 1384, 1387, 1417, 1425, 1449, 1480, 1498, 1505, 1535, 1584, 1650, 1654, 3030, 3036, 3056, 3088, 3095, 3106, 3112, 3180, 3189, 3233, 3234, 3812
Zero-point energy: 559 kJ/mol
Entropy at 298.15 K (vibrations below 60 cm^-1 counted as 60): 505.8 J/(mol K)
Rotational constants (GHz): 1.166, 0.224, 0.217

CCS(=O)(=O)c1c(N)nnc(C(C)=O)c1C(C)(C)C, C12H19N3O3S

Harmonic vibrations (cm^-1): 40, 48, 74, 83, 102, 122, 124, 154, 166, 175, 188, 203, 219, 221, 244, 253, 265, 285, 291, 310, 322, 339, 369, 385, 407, 430, 450, 465, 499, 534, 544, 556, 568, 575, 602, 611, 630, 700, 725, 752, 781, 800, 816, 848, 946, 955, 961, 973, 984, 993, 1043, 1054, 1060, 1066, 1086, 1101, 1119, 1155, 1172, 1214, 1242, 1246, 1270, 1275, 1297, 1315, 1359, 1380, 1400, 1402, 1404, 1420, 1432, 1444, 1464, 1473, 1477, 1484, 1498, 1502, 1504, 1510, 1520, 1527, 1530, 1544, 1551, 1637, 1755, 3038, 3042, 3045, 3050, 3053, 3064, 3103, 3111, 3122, 3127, 3129, 3135, 3150, 3162, 3169, 3177, 3200, 3544, 3670
Zero-point energy: 814 kJ/mol
Entropy at 298.15 K (vibrations below 60 cm^-1 counted as 60): 601.0 J/(mol K)
Rotational constants (GHz): 0.527, 0.309, 0.256

C#C[C@H]1N[C@H]1CC, C6H9N

Harmonic vibrations (cm^-1): 76, 153, 181, 225, 252, 366, 432, 541, 587, 624, 666, 761, 809, 826, 896, 982, 1032, 1034, 1070, 1134, 1168, 1202, 1244, 1283, 1312, 1354, 1396, 1417, 1452, 1493, 1508, 1514, 2173, 3038, 3040, 3080, 3115, 3124, 3140, 3174, 3464, 3492
Zero-point energy: 358 kJ/mol
Entropy at 298.15 K (vibrations below 60 cm^-1 counted as 60): 355.5 J/(mol K)
Rotational constants (GHz): 3.490, 2.313, 1.597